Proton affinities (calculated, gas phase, 298.15 K, machine-learned potential, ±2 kJ/mol)

C#CCOC(=O)C(N)N:

ion formed,atom,proton affinity (kJ/mol)
C#CCOC(=O)C(N)[NH3+],N,919.0
C#CCOC(=[OH+])C(N)N,O,863.8

NCc1ccnnn1:

ion formed,atom,proton affinity (kJ/mol)
NCc1ccnn[nH+]1,N,915.4
NCc1ccn[nH+]n1,N,907.1
[NH3+]Cc1ccnnn1,N,900.8
NCc1cc[nH+]nn1,N,896.3

CC(=O)NCS(=O)(=O)O:

ion formed,atom,proton affinity (kJ/mol)
CC(=[OH+])NCS(=O)(=O)O,O,844.0

N#CCCCCCCl:

ion formed,atom,proton affinity (kJ/mol)
[NH+]#CCCCCCCl,N,805.8